**Computed deprotonation enthalpies (isolated molecules, 298.15 K, ±0.5 kcal/mol)**

**CC(=NO)C(C)C**

ion formed	atom	deprotonation enthalpy (kcal/mol)
CC(=N[O-])C(C)C	O	366.0

**CC(=NO)C(F)F**

ion formed	atom	deprotonation enthalpy (kcal/mol)
CC(=N[O-])C(F)F	O	350.1

**CC(=NO)C1CC1**

ion formed	atom	deprotonation enthalpy (kcal/mol)
CC(=N[O-])C1CC1	O	366.0

**CC(=NO)C1CCC1**

ion formed	atom	deprotonation enthalpy (kcal/mol)
CC(=N[O-])C1CCC1	O	364.5

**CC(=NO)P(C)C**

ion formed	atom	deprotonation enthalpy (kcal/mol)
CC(=N[O-])P(C)C	O	357.6

**CC(=NO)S(C)(=O)=O**

ion formed	atom	deprotonation enthalpy (kcal/mol)
CC(=N[O-])S(C)(=O)=O	O	341.0
[CH2-]S(=O)(=O)C(C)=NO	C	353.3

**CC(=NO)c1ccco1**

ion formed	atom	deprotonation enthalpy (kcal/mol)
CC(=N[O-])c1ccco1	O	355.5

**CC(=NO)c1cccs1**

ion formed	atom	deprotonation enthalpy (kcal/mol)
CC(=N[O-])c1cccs1	O	348.9

**CC(=O)CC(S)=NO**

ion formed	atom	deprotonation enthalpy (kcal/mol)
CC(=O)CC([S-])=NO	S	320.7
CC(=O)[CH-]C(S)=NO	C	345.7

**CC(=O)CCC=NO**

ion formed	atom	deprotonation enthalpy (kcal/mol)
CC(=O)CCC=N[O-]	O	356.8
CC(=O)[CH-]CC=NO	C	359.9
[CH2-]C(=O)CCC=NO	C	362.7

**CC(=O)NC(C)=NO**

ion formed	atom	deprotonation enthalpy (kcal/mol)
CC(=O)[N-]C(C)=NO	N	344.0
CC(=O)NC(C)=N[O-]	O	352.7
[CH2-]C(=O)NC(C)=NO	C	364.8

**CC(=O)NCC=NO**

ion formed	atom	deprotonation enthalpy (kcal/mol)
CC(=O)[N-]CC=NO	N	346.3
CC(=O)NCC=N[O-]	O	349.0
[CH2-]C(=O)NCC=NO	C	372.2